Geometry (computed, gas phase, Å, at the energy minimum)

N#C[C@]1(C(F)F)CC[C@H](Cc2nn[nH]n2)[C@@H](N)[C@H]2CNC[C@H]21, C13H19F2N7

41
N#C[C@]1(C(F)F)CC[C@H](Cc2nn[nH]n2)[C@@H](N)[C@H]2CNC[C@H]21 C13H19F2N7
H 0.44 1.12 2.35
F -2.72 -2.91 1.30
N -2.48 1.16 1.00
H 1.50 0.19 0.38
H -1.47 2.40 2.40
H -3.13 -0.77 1.54
H -3.34 1.67 1.10
H -0.67 -0.72 2.87
C 0.73 -2.03 1.05
C 0.78 1.39 -2.25
C -0.20 0.89 1.50
H 4.25 -0.98 -3.68
H -0.98 -3.83 1.09
C -1.32 1.94 1.42
C -1.14 -1.51 -0.49
H 2.19 2.30 -0.23
H -1.09 2.72 0.70
N 4.24 0.49 -2.28
H 0.79 -1.25 -1.40
C -0.18 -0.74 -1.39
N 2.40 -0.16 -3.36
H -2.12 -1.03 -0.48
C -2.45 -0.01 1.88
C 2.14 0.82 -2.49
F -1.23 -3.01 2.88
C 0.73 0.96 0.28
N 3.71 -0.31 -3.18
N 1.34 2.30 0.32
H 0.88 2.46 -2.08
H -1.27 -2.51 -0.91
N 1.84 -2.37 1.11
N 3.25 1.22 -1.83
H -0.95 1.23 -1.04
C -0.69 -1.67 0.98
C 0.03 0.74 -1.08
H 1.62 2.50 1.27
H 0.19 1.25 -3.16
H -0.57 -0.82 -2.41
H -2.72 0.25 2.91
C -0.96 -0.43 1.86
C -1.39 -2.93 1.54

Rotational constants (GHz): 0.502, 0.199, 0.172

NCc1ccc2ccc(N)cc2n1, C10H11N3

24
NCc1ccc2ccc(N)cc2n1 C10H11N3
H 0.93 -3.29 1.30
C -0.19 1.32 0.08
H 0.38 2.69 1.64
N 0.38 -1.02 0.47
C 0.38 1.66 1.32
H -0.72 -1.47 -1.81
H -1.76 2.61 -2.65
H 0.80 -1.93 3.32
H 1.39 0.89 3.05
C 0.91 -0.67 1.62
C -0.78 2.27 -0.79
H -2.55 0.77 -3.97
C -1.32 1.88 -1.99
C -1.31 0.51 -2.38
H -2.08 -0.80 -3.72
C 1.49 -1.76 2.49
H 2.48 -2.90 1.15
H -0.80 3.31 -0.50
N -1.82 0.16 -3.63
C -0.74 -0.43 -1.54
N 1.75 -3.03 1.84
C 0.93 0.67 2.09
H 2.42 -1.40 2.94
C -0.17 -0.04 -0.31

Rotational constants (GHz): 1.710, 0.512, 0.397

CNc1n[nH]c2cc3ccccc3c(C)c12, C13H13N3

29
CNc1n[nH]c2cc3ccccc3c(C)c12 C13H13N3
C 0.40 0.34 2.84
H -1.29 3.02 -0.50
N -1.00 0.98 -2.48
H 1.16 -2.44 -1.73
H -1.04 3.77 1.79
C -0.09 -0.92 -2.06
H -0.39 3.37 4.12
H 1.76 -1.88 1.04
C 0.03 0.53 1.48
H 0.81 -0.61 3.15
H 0.54 1.16 4.80
H -1.14 1.76 -3.10
C 0.18 -0.51 0.52
H -0.54 -2.63 -4.11
C 0.45 -2.64 -3.66
C -0.88 2.06 -0.23
C 0.25 1.33 3.77
H 1.09 -1.99 -4.25
H 0.24 -2.18 1.87
C 0.68 -1.87 0.92
C -0.28 2.59 3.39
N -0.55 -0.20 -3.04
H 0.83 -3.66 -3.68
H 0.40 -2.61 0.18
N 0.34 -2.22 -2.27
C -0.15 -0.21 -0.80
C -0.49 1.80 1.09
C -0.64 2.82 2.09
C -0.69 1.05 -1.15

Rotational constants (GHz): 1.290, 0.353, 0.279